## Enthalpies of homolysis of COCNC(C(=O)O)c1ccco1, computed (gas phase, 298.15 K, some bonds left out, ±2 kJ/mol)

bond: radicals formed, enthalpy of homolysis (kJ/mol)
- C-O: [CH3] + [O]CNC(C(=O)O)c1ccco1, 354.0
- C-O: C[O] + [CH2]NC(C(=O)O)c1ccco1, 349.6
- C-N: [CH2]OC + [NH]C(C(=O)O)c1ccco1, 359.3
- C-N: COC[NH] + O=C(O)[CH]c1ccco1, 263.2
- C-C: COCN[CH]c1ccco1 + O=[C]O, 294.0
- C-O: COCNC([C]=O)c1ccco1 + [OH], 458.6
- C-C: COCN[CH]C(=O)O + [c]1ccco1, 377.5
- C-H: [CH2]OCNC(C(=O)O)c1ccco1 + [H], 408.8
- C-H: CO[CH]NC(C(=O)O)c1ccco1 + [H], 400.0
- N-H: COC[N]C(C(=O)O)c1ccco1 + [H], 418.0
- C-H: COCN[C](C(=O)O)c1ccco1 + [H], 318.3
- C-H: COCNC(C(=O)O)c1[c]cco1 + [H], 504.2
- C-H: COCNC(C(=O)O)c1c[c]co1 + [H], 502.8
- C-H: COCNC(C(=O)O)c1cc[c]o1 + [H], 502.6